# Calculated conformers (isolated molecules, atoms numbered as in the SMILES, hydrogens last, from a machine-learned potential, ±0.1 kcal/mol)

## NC[C@]12CC[C@H]1N[C@@H](/N=C\[C@H]1NCCc3[nH]cnc31)CC2

conformer: shape | energy above the lowest (kcal/mol)
- 1: H22-N1-C2-C3 59°; N1-C2-C3-C4 -74°; N7-C8-N9-C10 -83°; N9-C10-C11-N12 147° | 0.00
- 2: H22-N1-C2-C3 -177°; N1-C2-C3-C4 -75°; N7-C8-N9-C10 -113°; N9-C10-C11-N12 157° | 1.30
- 3: H22-N1-C2-C3 172°; N1-C2-C3-C4 169°; N7-C8-N9-C10 -94°; N9-C10-C11-N12 65°; hydrogen bond N12-H···N7 2.17 Å | 1.47
- 4: H22-N1-C2-C3 -60°; N1-C2-C3-C4 -69°; N7-C8-N9-C10 -95°; N9-C10-C11-N12 150° | 1.81
- 5: H22-N1-C2-C3 -176°; N1-C2-C3-C4 -76°; N7-C8-N9-C10 -142°; N9-C10-C11-N12 89° | 2.02

## NC[C@]12CC[C@@H](/N=C/[C@H]3NCCc4[nH]cnc43)N[C@@H]1CC2

- 1: H22-N1-C2-C3 63°; N1-C2-C3-C4 -68°; C5-C6-N7-C8 -114°; N7-C8-C9-N10 -11°; C2 on C3 axial; C21 on C3 equatorial; N7 on C6 axial; C20 on C19 equatorial | 0.00
- 2: H22-N1-C2-C3 -64°; N1-C2-C3-C4 -63°; C5-C6-N7-C8 -114°; N7-C8-C9-N10 -12°; C2 on C3 axial; C21 on C3 equatorial; N7 on C6 axial; C20 on C19 equatorial | 0.00
- 3: H22-N1-C2-C3 -172°; N1-C2-C3-C4 -68°; C5-C6-N7-C8 -113°; N7-C8-C9-N10 -12°; C2 on C3 axial; C21 on C3 equatorial; N7 on C6 axial; C20 on C19 equatorial | 0.17
- 4: H22-N1-C2-C3 63°; N1-C2-C3-C4 -67°; C5-C6-N7-C8 -108°; N7-C8-C9-N10 -7°; C2 on C3 axial; C21 on C3 equatorial; N7 on C6 axial; C20 on C19 equatorial | 1.98
- 5: H22-N1-C2-C3 -61°; N1-C2-C3-C4 168°; C5-C6-N7-C8 -108°; N7-C8-C9-N10 12°; C2 on C3 axial; C21 on C3 equatorial; N7 on C6 axial; C20 on C19 equatorial | 1.98

## NC[C@]12CC[C@H]1[C@@H](NS(=O)(=O)c1cncnc1)CC2

- 1: H20-N1-C2-C3 171°; N1-C2-C3-C4 166°; C6-C7-N8-S9 -68°; C7-N8-S9-O10 -157°; N8-S9-C12-C13 -113° | 0.00
- 2: H20-N1-C2-C3 -168°; N1-C2-C3-C4 49°; C6-C7-N8-S9 -72°; C7-N8-S9-O10 -158°; N8-S9-C12-C13 68° | 0.39
- 3: H20-N1-C2-C3 -179°; N1-C2-C3-C4 -74°; C6-C7-N8-S9 -72°; C7-N8-S9-O10 -25°; N8-S9-C12-C13 68° | 0.53
- 4: H20-N1-C2-C3 162°; N1-C2-C3-C4 49°; C6-C7-N8-S9 -81°; C7-N8-S9-O10 -51°; N8-S9-C12-C13 72° | 0.58
- 5: H20-N1-C2-C3 -162°; N1-C2-C3-C4 165°; C6-C7-N8-S9 -67°; C7-N8-S9-O10 -172°; N8-S9-C12-C13 -92° | 1.00

## NC[C@]12CC[C@@H](NS(=O)(=O)c3cncnc3)[C@@H]1CC2

- 1: H20-N1-C2-C3 59°; N1-C2-C3-C4 -78°; C5-C6-N7-S8 173°; C6-N7-S8-O9 -59°; N7-S8-C11-C12 -94° | 0.00
- 2: H20-N1-C2-C3 58°; N1-C2-C3-C4 -79°; C5-C6-N7-S8 -171°; C6-N7-S8-O9 -161°; N7-S8-C11-C12 -106° | 1.17
- 3: H20-N1-C2-C3 173°; N1-C2-C3-C4 -76°; C5-C6-N7-S8 -78°; C6-N7-S8-O9 24°; N7-S8-C11-C12 -75° | 1.40
- 4: H20-N1-C2-C3 -177°; N1-C2-C3-C4 -82°; C5-C6-N7-S8 72°; C6-N7-S8-O9 -166°; N7-S8-C11-C12 -126° | 1.71
- 5: H20-N1-C2-C3 -76°; N1-C2-C3-C4 162°; C5-C6-N7-S8 -173°; C6-N7-S8-O9 28°; N7-S8-C11-C12 -52° | 1.74

## NC[C@@]12CC[C@H]1[C@@H](NS(=O)(=O)c1cncnc1)CC2

- 1: H20-N1-C2-C3 178°; N1-C2-C3-C4 -171°; C6-C7-N8-S9 -151°; C7-N8-S9-O10 -178°; N8-S9-C12-C13 95°; hydrogen bond N8-H···N1 1.89 Å | 0.00
- 2: H20-N1-C2-C3 -68°; N1-C2-C3-C4 -172°; C6-C7-N8-S9 -76°; C7-N8-S9-O10 156°; N8-S9-C12-C13 -75°; hydrogen bond N8-H···N1 1.86 Å | 0.24
- 3: H20-N1-C2-C3 67°; N1-C2-C3-C4 -54°; C6-C7-N8-S9 -149°; C7-N8-S9-O10 -44°; N8-S9-C12-C13 -98°; hydrogen bond N8-H···N1 2.01 Å | 0.87
- 4: H20-N1-C2-C3 179°; N1-C2-C3-C4 -56°; C6-C7-N8-S9 -169°; C7-N8-S9-O10 166°; N8-S9-C12-C13 -75°; hydrogen bond N8-H···N1 1.97 Å | 1.46
- 5: H20-N1-C2-C3 -60°; N1-C2-C3-C4 74°; C6-C7-N8-S9 -92°; C7-N8-S9-O10 -25°; N8-S9-C12-C13 -112° | 3.23

## NC[C@]12CC[C@]1(CCc1cnsn1)[C@@H](F)[C@@](Cl)(C(F)F)C2

- 1: H22-N1-C2-C3 50°; N1-C2-C3-C4 -82°; C5-C6-C7-C8 -78°; C6-C7-C8-C9 173°; C7-C8-C9-C10 91° | 0.00
- 2: H22-N1-C2-C3 160°; N1-C2-C3-C4 -83°; C5-C6-C7-C8 -71°; C6-C7-C8-C9 -162°; C7-C8-C9-C10 -145° | 0.30
- 3: H22-N1-C2-C3 -162°; N1-C2-C3-C4 -79°; C5-C6-C7-C8 -90°; C6-C7-C8-C9 52°; C7-C8-C9-C10 -95° | 1.05
- 4: H22-N1-C2-C3 -70°; N1-C2-C3-C4 -83°; C5-C6-C7-C8 -78°; C6-C7-C8-C9 165°; C7-C8-C9-C10 -89° | 1.29
- 5: H22-N1-C2-C3 -165°; N1-C2-C3-C4 -84°; C5-C6-C7-C8 -55°; C6-C7-C8-C9 -52°; C7-C8-C9-C10 -94° | 1.81